Computed reaction enthalpies from bond strengths (gas phase, 298.15 K, bond dissociation enthalpies in kJ/mol, machine-learned potential, ±3 kJ/mol)

Cc1cc(NOC(C)C)cnc1[N+](=O)[O-] + Cl → Cc1cc(NOC(C)C)c(Cl)nc1[N+](=O)[O-] + [H][H]; broken C-H in Cc1cc(NOC(C)C)cnc1[N+](=O)[O-] 451.8, Cl-H in Cl 431.1; formed C-Cl in Cc1cc(NOC(C)C)c(Cl)nc1[N+](=O)[O-] 391.5, H-H in [H][H] 435.4; ΔH 882.9 - 826.9 = 56.0 kJ/mol